## Calculated electron affinities of radicals (gas phase, 298.15 K, ±0.02 eV)

| radical | anion | electron affinity (eV) |
| --- | --- | --- |
| CC[C](N)C(=O)NCNC(C)=O | CC[C-](N)C(=O)NCNC(C)=O | 1.383 |
| [CH2]C(=O)NCNC(=O)C(N)CC | [CH2-]C(=O)NCNC(=O)C(N)CC | 1.941 |
| [O]Cc1c[nH]nn1 | [O-]Cc1c[nH]nn1 | 2.195 |
| C#Cc1ccc(C[O])nn1 | C#Cc1ccc(C[O-])nn1 | 2.570 |
| CCC(N)C(=O)NC[N]C(C)=O | CCC(N)C(=O)NC[N-]C(C)=O | 3.203 |
| CCC(N)C(=O)[N]CNC(C)=O | CCC(N)C(=O)[N-]CNC(C)=O | 3.370 |
| OCC1=C[N]N=N1 | OCc1c[n-]nn1 | 3.609 |
| [C]#Cc1ccc(CO)nn1 | [C-]#Cc1ccc(CO)nn1 | 3.781 |